# Conformers (computed, isolated molecules, atoms numbered as in the SMILES, hydrogens last, ±0.1 kcal/mol)

## C=C[C@@H](O/C=C/OC)C(F)(F)F

conformer,shape,relative energy (kcal/mol)
1,C1-C2-C3-O4 123°; C2-C3-O4-C5 -72°; C3-O4-C5-C6 -130°; C5-C6-O7-C8 -2°; C2-C3-C9-F10 62°,0.00
2,C1-C2-C3-O4 3°; C2-C3-O4-C5 -144°; C3-O4-C5-C6 122°; C5-C6-O7-C8 2°; C2-C3-C9-F10 179°,0.24
3,C1-C2-C3-O4 129°; C2-C3-O4-C5 -146°; C3-O4-C5-C6 125°; C5-C6-O7-C8 2°; C2-C3-C9-F10 -56°,0.53
4,C1-C2-C3-O4 140°; C2-C3-O4-C5 -76°; C3-O4-C5-C6 0°; C5-C6-O7-C8 -137°; C2-C3-C9-F10 -58°,1.58
5,C1-C2-C3-O4 132°; C2-C3-O4-C5 -140°; C3-O4-C5-C6 -18°; C5-C6-O7-C8 2°; C2-C3-C9-F10 66°,1.97

## C=C[C@@H](O/C=C\OC)C(F)(F)F

conformer,shape,relative energy (kcal/mol)
1,C1-C2-C3-O4 130°; C2-C3-O4-C5 -65°; C3-O4-C5-C6 -28°; C5-C6-O7-C8 153°; C2-C3-C9-F10 -178°,0.00
2,C1-C2-C3-O4 123°; C2-C3-O4-C5 -75°; C3-O4-C5-C6 -143°; C5-C6-O7-C8 9°; C2-C3-C9-F10 -179°,0.51
3,C1-C2-C3-O4 -4°; C2-C3-O4-C5 -86°; C3-O4-C5-C6 -150°; C5-C6-O7-C8 8°; C2-C3-C9-F10 -64°,0.66
4,C1-C2-C3-O4 7°; C2-C3-O4-C5 -148°; C3-O4-C5-C6 2°; C5-C6-O7-C8 -142°; C2-C3-C9-F10 -179°,0.86
5,C1-C2-C3-O4 6°; C2-C3-O4-C5 -145°; C3-O4-C5-C6 158°; C5-C6-O7-C8 175°; C2-C3-C9-F10 179°,1.07

## O=C(NCCOc1ncnnc1C(F)(F)F)Nc1ncncn1

conformer,shape,relative energy (kcal/mol)
1,O1-C2-N3-C4 15°; C2-N3-C4-C5 75°; N3-C4-C5-O6 60°; C4-C5-O6-C7 -95°; C5-O6-C7-N8 -13°; hydrogen bond N3-H···N23 1.95 Å,0.00
2,O1-C2-N3-C4 -7°; C2-N3-C4-C5 -90°; N3-C4-C5-O6 52°; C4-C5-O6-C7 74°; C5-O6-C7-N8 9°; hydrogen bond N3-H···N23 1.94 Å,1.19
3,O1-C2-N3-C4 8°; C2-N3-C4-C5 84°; N3-C4-C5-O6 61°; C4-C5-O6-C7 -176°; C5-O6-C7-N8 -3°; hydrogen bond N3-H···N19 1.93 Å,1.50
4,O1-C2-N3-C4 8°; C2-N3-C4-C5 81°; N3-C4-C5-O6 61°; C4-C5-O6-C7 -174°; C5-O6-C7-N8 -5°; hydrogen bond N3-H···N23 1.93 Å,1.50

## CC(C)[C@@H](Oc1ccccc1)c1ccccc1

conformer,shape,relative energy (kcal/mol)
1,C1-C2-C4-O5 64°; C2-C4-O5-C6 -159°; C4-O5-C6-C7 -7°; C2-C4-C12-C13 78°,0.00
2,C1-C2-C4-O5 59°; C2-C4-O5-C6 -165°; C4-O5-C6-C7 -1°; C2-C4-C12-C13 99°,0.11
3,C1-C2-C4-O5 -64°; C2-C4-O5-C6 -164°; C4-O5-C6-C7 178°; C2-C4-C12-C13 -90°,0.29
4,C1-C2-C4-O5 -63°; C2-C4-O5-C6 -77°; C4-O5-C6-C7 176°; C2-C4-C12-C13 91°,2.11